# Geometry (computed, isolated molecules, Å, at the energy minimum)

## C=C[C@@H](O/C=C\C(C)=O)C(=C)C, C10H14O2

Rotational constants (GHz): 1.456, 0.547, 0.464

26
C10H14O2
H 1.1713 -2.2454 3.0737
C -0.9286 2.3971 0.9747
H -0.4081 -2.3742 -2.5971
H 0.4075 1.6904 -3.6553
H -1.6432 -0.7088 1.3902
H -0.8720 -2.0637 -0.2889
H 0.7981 1.2322 -1.9727
H -0.8753 1.4463 -2.4377
H 2.5944 -0.7035 1.8790
C -0.6323 -1.2051 -0.9070
H -0.7726 2.3762 -0.0933
O -0.6389 -0.0151 -0.2729
H 1.9455 -0.3284 0.2774
H -0.6629 -2.1682 2.8572
C -0.9541 1.2782 1.6937
O 0.2595 -0.6869 -4.3454
H -1.1068 1.3151 2.7656
C 0.0958 1.1054 -2.7958
H -1.0694 3.3564 1.4503
C 1.7874 -0.2031 1.3493
C 0.3153 -1.7814 2.6041
C -0.3594 -1.3669 -2.2105
C 0.4589 -0.7643 1.7533
H 1.8350 0.8658 1.5582
C 0.0162 -0.3431 -3.2016
C -0.7611 -0.1049 1.1515

## C=C[C@@H](O/C=C/C(C)=O)C(C)=O, C9H12O3

Rotational constants (GHz): 1.562, 0.505, 0.436

24
C9H12O3
H 0.9684 2.9893 2.3572
H -1.2786 0.4589 -1.3680
C 1.7346 2.4496 0.4186
H 0.7159 1.3174 -1.1196
H 1.4950 -2.7394 -1.3980
H 2.2464 1.7766 2.4002
H -2.7003 -1.6794 1.0830
C 1.9100 2.6850 1.9006
C 0.7825 1.4262 -0.0463
C 0.8744 -2.1406 -0.7397
C -3.0099 -1.8644 0.0657
O 0.1402 -1.0869 -2.7593
H 0.1456 0.8082 1.8811
H -3.8826 -2.4785 -0.0982
C 0.0186 -1.2258 -1.5653
C 0.0564 0.6918 0.8105
O -0.8476 -0.2622 0.5227
H 2.6483 3.4677 2.0395
O 2.3695 3.0958 -0.3937
H 0.2475 -2.7763 -0.1154
H 1.5055 -1.5497 -0.0760
C -2.3511 -1.3427 -0.9653
H -2.6650 -1.5300 -1.9843
C -1.1237 -0.4904 -0.8500

## C=C[C@@H](O/C=C/C(C)=O)N(C)C, C9H15NO2

Rotational constants (GHz): 1.698, 0.458, 0.413

27
C9H15NO2
H 2.8748 1.0724 0.7958
C 3.0775 0.7004 -0.2149
C 1.1036 -2.3738 0.0323
H -1.2145 0.4841 1.7722
H -1.6164 -1.0093 -0.9045
H 0.7268 -2.1200 1.0125
H -4.7820 -0.3143 1.8893
C 0.8372 -0.0137 -0.7907
O -4.0628 -1.2568 -0.2799
H 0.6820 2.3186 -1.8959
C -0.9540 0.0719 0.8062
H 1.2502 2.6800 -0.2529
C -3.7211 -0.1169 1.7751
O 0.3433 0.2810 0.5441
C 1.5292 2.2386 -1.2166
C -1.8658 -0.5517 0.0414
H -3.1759 -0.5783 2.5983
N 1.9292 0.8459 -1.0979
H -3.5449 0.9575 1.8174
H 3.3657 -0.3454 -0.1493
H 1.3892 -3.3996 -0.1473
H 2.3571 2.8104 -1.6315
C 1.2123 -1.4601 -0.9267
H 1.5912 -1.7251 -1.9060
C -3.2700 -0.6860 0.4487
H 3.9094 1.2648 -0.6318
H 0.0287 0.2255 -1.4874

## C=C[C@@H](O/C=C/C(C)=O)c1ccc([N+](=O)[O-])cc1, C13H13NO4

Rotational constants (GHz): 0.517, 0.253, 0.193

31
C13H13NO4
C 2.8535 -1.2220 -2.9677
C -0.3523 -0.3018 1.6048
O -2.4234 -3.7853 2.1724
H -0.0230 3.8571 0.9462
C -1.9977 -1.8908 0.9312
N -2.7160 -3.1495 1.1712
H -3.0807 -1.4955 -0.8679
H -0.8104 -2.1103 2.6938
C 2.2841 1.0693 -0.0464
O 1.4057 1.7580 0.7010
C 3.1977 -0.3273 -1.8052
C -1.6309 0.0425 -0.4088
H 1.0614 0.1660 -1.5408
H -2.3312 1.9773 1.7070
C -0.6504 0.4694 0.4833
H -1.8617 0.6415 -1.2804
H 2.2124 -2.0353 -2.6255
H 0.4110 0.0321 2.2928
C -1.7477 2.8853 1.6440
C -1.0241 -1.4939 1.8352
C 0.0444 1.7878 0.2569
H 2.2938 -0.6623 -3.7178
C -2.3181 -1.1445 -0.1911
H 3.2916 1.1655 0.3347
O 4.3466 -0.1685 -1.4390
C 2.0505 0.3296 -1.1404
O -3.5629 -3.4815 0.3550
C -0.5893 2.9350 0.9922
H -2.1411 3.7657 2.1301
H 0.0478 2.0123 -0.8159
H 3.7605 -1.6258 -3.4047

## C=C[C@@H](O/C=C\C(C)=O)c1ccc([N+](=O)[O-])cc1, C13H13NO4

Rotational constants (GHz): 0.731, 0.190, 0.155

31
C13H13NO4
C 0.4812 2.7305 -0.3048
H -0.3017 -3.2258 0.0263
O -0.5537 -1.2265 -0.4227
C 0.8333 0.4776 0.4834
C 1.6146 3.1192 0.3873
C -1.7405 -2.9918 -1.4934
H 2.5386 0.1896 1.7584
C 0.0913 1.3968 -0.2530
H 1.3462 -2.7270 2.4664
O 1.3475 5.2940 -0.3263
C -2.5830 -2.2271 -2.4314
H -3.1982 -0.3519 -3.2078
C 0.4315 -0.9735 0.5858
C 0.4579 -2.1833 2.7619
H -0.9976 -0.7504 2.2420
C 2.3708 2.2263 1.1325
C 1.9681 0.9015 1.1767
H 3.2471 2.5731 1.6565
O 3.0385 4.8411 0.9498
H 1.3077 -1.5991 0.3873
H -2.7682 -0.3205 -1.4757
N 2.0321 4.5261 0.3324
H -0.7843 1.0710 -0.7922
O -3.3320 -2.8302 -3.1790
C -2.5098 -0.7227 -2.4550
C -0.8469 -2.5340 -0.6054
H 0.0551 -2.3862 3.7430
H -1.8680 -4.0633 -1.5426
H -0.0756 3.4607 -0.8704
H -1.4936 -0.3988 -2.6777
C -0.1082 -1.2953 1.9476

## C=C[C@@H](O/C=C/C(C)C)C(=C)C, C11H18O

Rotational constants (GHz): 1.479, 0.495, 0.435

30
C11H18O
H 0.5375 -0.6581 4.3351
H 2.0730 1.1162 0.4304
H 2.0666 0.0079 2.4759
H -0.1194 -1.0373 0.5839
H -0.9585 -0.1423 -3.7681
C 0.6163 1.2461 -3.8385
C 1.2463 0.4973 0.1065
C 1.2488 -0.6930 2.2849
H 0.5301 1.4083 -4.9028
H -1.4886 2.5361 -1.7128
H -0.0072 -0.9738 -1.5997
C 0.1598 -0.4635 3.3309
C -2.4573 -0.4550 -0.9622
C -1.7223 1.9248 -0.8402
H -1.0563 2.2419 -0.0374
H -3.4425 -0.1953 -0.6010
H 2.6079 -2.2761 1.6831
C -1.5181 0.4737 -1.1414
O 0.8902 0.8265 -1.1644
H -2.2639 -1.4986 -1.1763
H 1.0108 -2.8405 2.1744
H 1.3775 1.7877 -3.2976
C 1.7968 -2.1149 2.3917
H -0.2118 0.5595 3.2927
H -2.7498 2.1141 -0.5379
C -0.1786 0.0990 -1.7451
H -0.6831 -1.1340 3.1535
C -0.1942 0.3932 -3.2181
C 0.7207 -0.4339 0.9040
H 2.1693 -2.3161 3.3966